Computed positions (pm), a relaxed molecule. Atoms in the order of the SMILES, hydrogens last

O=[N+]([O-])/C=C/C1CCC1

atom  x (pm)  y (pm)  z (pm)
O1    -261.4  -195.6  179.2
N2    -303.8  -125.3  88.7
O3    -421.5  -116.2  55.9
C4    -210.4  -44.6   11.7
C5    -80.4   -45.8   38.9
C6    19.8    33.9    -35.4
C7    118.2   121.9   46.1
C8    228.6   83.7    -54.8
C9    143.8   -39.4   -92.9
H10   -259.8  12.3    -65.4
H11   -46.0   -108.7  120.2
H12   -27.9   93.5    -113.4
H13   92.7    226.8   58.6
H14   137.0   77.5    143.8
H15   233.4   155.1   -136.8
H16   328.9   66.6    -16.6
H17   139.8   -70.3   -196.9
H18   169.2   -125.4  -30.9

Bonds of each atom but hydrogen, with their lengths:
O1: N2 122.2
N2: O1 122.2, O3 122.5, C4 145.5
O3: N2 122.5
C4: N2 145.5, C5 132.8, H10 107.8
C5: C4 132.8, C6 148.0, H11 108.4
C6: C5 148.0, C7 155.1, C9 155.1, H12 109.1
C7: C6 155.1, C8 154.4, H13 108.7, H14 108.9
C8: C7 154.4, C9 154.3, H15 108.8, H16 108.7
C9: C6 155.1, C8 154.3, H17 108.6, H18 109.0

Angles: O1–N2–O3 125°, O1–N2–C4 119°, O3–N2–C4 116°, N2–C4–C5 121°, C4–C5–C6 124°, C5–C6–C7 118°, C5–C6–C9 118°, C7–C6–C9 87°, C6–C7–C8 88°, C7–C8–C9 88°, C6–C9–C8 88°

C4=C5 E: N2 and C6 on opposite sides